Geometry (computed, isolated molecules, Å, at the energy minimum)

45
C14H26ClFN2O
H 3.458 -0.950 -1.760
C -2.277 1.510 1.804
H 0.379 -0.579 3.207
C 0.315 -2.296 1.901
H 0.462 -0.498 -3.912
C 0.002 2.082 -1.674
C 1.557 -1.919 -0.152
H -0.530 0.952 -3.980
Cl 1.273 1.682 1.782
H -3.530 2.571 3.184
H -2.813 1.224 -0.261
C 0.386 0.531 -3.565
C -2.907 1.679 3.168
C 0.353 0.642 -2.041
H 0.726 2.761 -2.130
H 2.318 1.128 -1.352
C 1.649 -0.383 0.051
C 0.717 0.068 1.182
H -1.598 2.340 1.595
H -2.141 1.774 3.935
C 1.691 0.234 -1.379
H -3.979 0.558 0.901
H 0.293 -3.445 0.181
H 2.451 -0.784 -3.190
H 0.011 2.242 -0.600
H 1.953 -1.021 2.538
H 0.686 -2.184 -2.090
H -0.737 -2.349 2.177
H -3.532 0.817 3.402
H 2.196 -3.087 -1.853
H -3.891 2.305 0.626
H 0.850 -3.085 2.433
C -3.303 1.390 0.697
H -0.986 2.346 -2.051
H -0.445 -0.011 -1.683
H 2.647 -0.222 0.460
N -0.658 0.211 0.746
H 1.225 1.093 -3.980
F 2.726 -2.486 0.444
C 1.682 -2.150 -1.648
O -1.489 0.316 1.904
C 0.889 -0.938 2.318
C 2.426 -0.902 -2.112
H -0.906 -0.689 0.339
N 0.401 -2.475 0.441
SMILES: CC(C)ON[C@@]1(Cl)CCN[C@@]2(F)CC[C@@H](C(C)C)[C@H]21

45
C14H26ClFN2O
H 0.440 1.438 1.388
H 3.228 0.939 -1.037
H 0.716 -3.981 -0.370
N -0.321 0.783 1.229
C -2.466 1.440 1.852
H 2.922 2.377 -1.999
H -3.332 3.158 0.892
C -2.356 2.824 1.244
H 0.671 2.827 -3.000
C 1.085 -1.238 -2.335
H -0.716 1.822 -2.568
C 0.215 -0.548 1.261
H -0.438 -0.148 -1.237
H -3.427 0.404 3.477
H 2.109 -0.203 0.337
H -1.546 -1.376 0.413
C 2.098 -2.130 -1.624
H 0.511 1.210 -3.677
H -1.671 2.820 0.398
C 2.634 1.335 -1.860
H -2.991 2.080 3.831
C 0.353 1.808 -2.778
H 2.915 0.796 -2.766
H -1.133 -3.704 1.036
H 0.903 1.858 -0.728
N 0.441 -3.037 -0.133
F 2.585 -2.597 0.668
C -0.320 -2.984 1.111
C 1.181 -0.716 0.080
H 3.088 -1.672 -1.602
C 0.651 -0.187 -1.279
O -1.196 0.982 2.332
H 1.500 -0.778 -3.230
H 0.284 -3.238 1.985
H -4.375 1.730 2.786
C -0.891 -1.588 1.261
H 2.189 -3.127 -2.054
C 1.565 -2.176 -0.206
H -2.818 0.733 1.096
H -1.996 3.532 1.991
Cl 1.188 -0.788 2.806
H -1.466 -1.493 2.180
H 0.227 -1.833 -2.638
C -3.372 1.408 3.062
C 1.133 1.238 -1.599
SMILES: CC(C)ON[C@@]1(Cl)CCN[C@@]2(F)CC[C@H](C(C)C)[C@H]21

24
C9H13NO
C 1.357 -2.410 -1.122
H 1.687 -1.106 -3.517
H -2.662 2.525 2.083
C -0.819 0.574 1.214
C 1.438 -0.911 -1.373
H -0.528 -1.600 0.823
H 0.010 -0.896 -2.997
C -1.790 0.574 2.313
H -0.372 2.726 0.794
H -1.361 2.448 3.267
H 2.478 -0.599 -1.231
H 1.153 1.804 -0.953
H 1.664 -2.660 -0.108
C -0.246 1.674 0.611
H 0.336 -2.766 -1.265
H -2.948 1.750 3.658
O -2.231 -0.467 2.765
N 0.600 1.219 -0.355
C 1.038 -0.585 -2.814
H 2.001 -2.944 -1.820
C 0.593 -0.161 -0.391
C -0.282 -0.584 0.574
C -2.221 1.911 2.868
H 1.106 0.483 -3.024
SMILES: CC(=O)c1c[nH]c(C(C)C)c1

29
C9H16O4
C 0.181 -0.542 -3.012
C 0.182 -1.489 1.733
H -0.289 -1.898 -1.430
H 1.439 0.667 2.842
H 1.210 -1.005 -1.159
O 1.308 1.505 -2.404
H -0.455 1.708 0.580
H 1.593 1.221 -0.465
H 0.657 -1.297 -3.636
O -1.746 0.350 -1.071
H -0.358 -2.070 0.984
C 0.358 0.675 2.960
O 0.943 1.067 -4.561
C -0.328 -0.051 1.803
C 0.003 0.715 0.507
H 0.033 -1.979 2.696
C 0.196 -0.927 -1.542
O 1.407 0.815 0.390
C -1.837 -0.046 2.036
H -2.221 0.973 2.095
H 1.245 -1.514 1.497
C 0.868 0.769 -3.257
H 0.104 0.187 3.902
H 0.028 1.713 3.015
C -0.617 0.068 -0.728
H -2.376 -0.559 1.241
H -2.058 -0.547 2.978
H -0.846 -0.439 -3.365
H 1.375 1.928 -4.627
SMILES: CC(C)(C)[C@@H](O)C(=O)CCC(=O)O

19
C5H11BO2
H -2.509 -1.084 2.189
H 0.343 -2.192 0.209
H -1.340 -0.457 3.312
O -0.028 2.199 -1.940
C -0.523 0.609 0.117
H 1.657 -0.254 -3.032
C 0.638 1.201 -1.843
C 1.741 0.800 -2.778
C -1.755 -0.300 2.314
B -0.658 -0.502 1.216
H 1.295 -1.410 1.427
H 1.700 1.414 -3.670
O 0.493 0.301 -0.855
H -1.479 0.760 -0.394
H -0.300 1.576 0.580
H 0.013 -2.519 1.929
C 0.278 -1.751 1.205
H 2.698 0.946 -2.279
H -2.266 0.662 2.293
SMILES: CB(C)COC(C)=O

23
C10H7N5O
C -2.049 -1.888 3.097
C 0.900 0.327 -1.749
N 2.433 0.645 -4.866
H 0.742 -0.662 -2.157
H 2.315 3.297 -2.595
O -0.796 0.667 2.203
C 1.319 2.871 -0.732
C 2.051 0.932 -3.811
N -2.047 -3.559 1.857
C 1.576 1.282 -2.503
N -0.237 -0.363 0.225
H 1.477 3.860 -0.329
C -1.406 -1.584 1.891
C 0.642 1.930 0.037
H 0.279 2.177 1.020
C 1.791 2.565 -2.000
N -1.419 -2.671 1.115
H -0.326 -1.254 -0.238
C -0.787 -0.305 1.472
C 0.431 0.648 -0.476
H -2.214 -4.495 1.533
H -2.226 -1.265 3.954
N -2.451 -3.156 3.052
SMILES: N#Cc1cccc(NC(=O)c2cn[nH]n2)c1